Relaxed molecules, computed positions (Å). Atoms in the order of the SMILES, hydrogens last

atom x y z
C1 -0.210 -0.952 2.530
C2 0.352 -0.069 1.705
C3 -0.428 0.834 0.802
S4 -0.012 0.516 -0.947
C5 -0.649 -1.104 -1.098
C6 -0.278 -1.991 -2.026
C7 0.809 -1.747 -3.006
F8 1.568 -2.871 -3.137
F9 0.299 -1.483 -4.245
B10 -0.124 2.363 1.089
O11 1.152 2.795 0.891
O12 -1.155 3.132 1.533
H13 -1.285 -1.062 2.587
H14 0.391 -1.583 3.168
H15 1.430 0.026 1.654
H16 -1.497 0.657 0.923
H17 -1.434 -1.357 -0.395
H18 -0.774 -2.949 -2.093
H19 1.465 -0.922 -2.732
H20 1.315 3.719 1.079
H21 -0.939 4.049 1.712

Bonds of each atom but hydrogen, with their lengths:
C1: C2 1.333, H13 1.082, H14 1.080
C2: C1 1.333, C3 1.496, H15 1.083
C3: C2 1.496, S4 1.826, B10 1.585, H16 1.090
S4: C3 1.826, C5 1.747
C5: S4 1.747, C6 1.336, H17 1.084
C6: C5 1.336, C7 1.484, H18 1.081
C7: C6 1.484, F8 1.363, F9 1.366, H19 1.089
F8: C7 1.363
F9: C7 1.366
B10: C3 1.585, O11 1.362, O12 1.361
O11: B10 1.362, H20 0.957
O12: B10 1.361, H21 0.959

Double bonds: C1=C2, C5=C6

SMILES: C=C[C@H](S/C=C\C(F)F)B(O)O

---

atom x y z
C1 -2.606 0.132 -1.137
C2 -1.564 0.685 -1.386
C3 -0.292 1.351 -1.645
C4 0.710 1.103 -0.511
C5 1.940 1.970 -0.677
O6 2.116 2.730 -1.596
C7 1.145 -0.334 -0.439
C8 0.762 -1.237 0.468
C9 -0.173 -1.009 1.581
C10 -0.962 -2.123 2.113
O11 0.183 -1.651 2.818
H12 -3.530 -0.349 -0.937
H13 -0.447 2.424 -1.759
H14 0.131 0.998 -2.586
H15 0.258 1.396 0.440
H16 2.699 1.853 0.117
H17 1.816 -0.659 -1.228
H18 1.151 -2.246 0.401
H19 -0.578 -0.014 1.708
H20 -0.852 -3.103 1.665
H21 -1.912 -1.915 2.587

Bonds of each atom but hydrogen, with their lengths:
C1: C2 1.206, H12 1.061
C2: C1 1.206, C3 1.459
C3: C2 1.459, C4 1.533, H13 1.090, H14 1.090
C4: C3 1.533, C5 1.514, C7 1.503, H15 1.093
C5: C4 1.514, O6 1.205, H16 1.105
O6: C5 1.205
C7: C4 1.503, C8 1.336, H17 1.086
C8: C7 1.336, C9 1.471, H18 1.083
C9: C8 1.471, C10 1.465, O11 1.438, H19 1.082
C10: C9 1.465, O11 1.425, H20 1.083, H21 1.082
O11: C9 1.438, C10 1.425

Double bonds: C5=O6, C7=C8
Triple bond: C1#C2

SMILES: C#CC[C@H](C=O)/C=C\[C@H]1CO1